Calculated reaction enthalpies from bond strengths (gas phase, 298.15 K, bond dissociation enthalpies in kJ/mol, machine-learned potential, ±2 kJ/mol)

CC(C)(C)c1cscc1Cl + [H][H] (hydrogen) -> CC(C)c1cscc1Cl + C (methane); broken C-C in CC(C)(C)c1cscc1Cl 328.3, H-H in [H][H] (hydrogen) 435.4; formed C-H in CC(C)c1cscc1Cl 373.2, C-H in C (methane) 438.0; ΔH 763.7 - 811.2 = -47.5 kJ/mol